Calculated isomers (isolated molecules, 298.15 K):

C4H2BrN3 (±0.016 eV):

| isomer | relative enthalpy (eV) |
| --- | --- |
| N#Cc1c[nH]c(Br)n1 | 0.000 |
| N#Cc1nc(Br)c[nH]1 | 0.099 |
| N#Cc1cc(Br)[nH]n1 | 0.548 |
| N#Cc1cc(Br)n[nH]1 | 0.555 |
| C#Cc1nc(Br)n[nH]1 | 1.771 |

C11H11F3S (±0.011 eV):

| isomer | relative enthalpy (eV) |
| --- | --- |
| CSC/C=C/c1cccc(C(F)(F)F)c1 | 0.000 |
| CSC/C=C\c1cccc(C(F)(F)F)c1 | 0.088 |

C7H8O3 (±0.009 eV):

| isomer | relative enthalpy (eV) |
| --- | --- |
| CC#C[C@H]1O[C@@H]1OC(C)=O | 0.000 |
| CC#C[C@H]1O[C@H]1OC(C)=O | 0.033 |

C11H22SSi (±0.02 eV):

| isomer | relative enthalpy (eV) |
| --- | --- |
| C[Si](C)(C)[C@H]1CCC[C@H]2SCC[C@@H]21 | 0.000 |
| C=C[C@H]1CCCS[C@H]([Si](C)(C)C)C1 | 0.912 |
| C=C[C@H](S/C=C/C(C)C)[Si](C)(C)C | 1.379 |
| C=C[C@H](C[C@@H](C=C)[Si](C)(C)C)SC | 1.538 |

C12H23N3O6S (±0.014 eV):

| isomer | relative enthalpy (eV) |
| --- | --- |
| CC(=O)O[C@H](NO)N1CC[C@H](N)[C@@H]2C[C@H](S(C)(=O)=O)OC[C@H]21 | 0.000 |
| CC(=O)O[C@H](NO)N1CC[C@@H](N)[C@H]2C[C@H](S(C)(=O)=O)OC[C@H]21 | 0.180 |
| CC(=O)O[C@H](NO)N1CC[C@H](N)[C@H]2C[C@@H](S(C)(=O)=O)OC[C@H]21 | 0.246 |
| CC(=O)O[C@H](NO)N1CC[C@H](N)[C@H]2C[C@H](S(C)(=O)=O)OC[C@H]21 | 0.256 |

C7H14O2 (±0.008 eV):

| isomer | relative enthalpy (eV) |
| --- | --- |
| CC/C=C/[C@H](O)CCO | 0.000 |
| CC/C=C\[C@H](O)CCO | 0.075 |

C17H30 (±0.012 eV):

| isomer | relative enthalpy (eV) |
| --- | --- |
| C[C@H](C1CCCC1)[C@H]1CC[C@@H]2CCCCC[C@@H]21 | 0.000 |
| C[C@H](C1CCCC1)[C@H]1CC[C@H]2CCCCC[C@@H]21 | 0.056 |
| C[C@H](C1CCCC1)[C@H]1CC[C@H]2CCCCC[C@H]21 | 0.099 |
| C[C@H](C1CCCC1)[C@@H]1CC[C@H]2CCCCC[C@@H]21 | 0.125 |

C7H11B2FN2O6 (±0.012 eV):

| isomer | relative enthalpy (eV) |
| --- | --- |
| Nc1ocnc1[C@H](F)C[C@@]1(B(O)OB(O)O)CO1 | 0.000 |
| Nc1ocnc1[C@H](F)C[C@]1(B(O)OB(O)O)CO1 | 0.119 |